# Vibrations (computed, isolated molecules, harmonic)

## N#Cc1csc(C(N)=O)n1, C5H3N3OS

Frequencies (harmonic, cm-1): 69, 114, 126, 200, 202, 296, 352, 431, 437, 497, 516, 557, 610, 637, 683, 746, 766, 802, 886, 967, 1097, 1135, 1171, 1334, 1399, 1498, 1528, 1617, 1768, 2292, 3262, 3598, 3742
Zero-point energy: 50.5 kcal/mol
Entropy at 298.15 K (vibrations below 60 cm^-1 counted as 60): 393.8 J/(mol K)
Rotational constants (GHz): 2.424, 0.787, 0.594

## N#Cc1cscn1, C4H2N2S

Frequencies (harmonic, cm-1): 152, 167, 431, 496, 515, 544, 659, 683, 768, 843, 845, 902, 949, 1152, 1254, 1344, 1457, 1519, 2292, 3239, 3270
Zero-point energy: 33.6 kcal/mol
Entropy at 298.15 K (vibrations below 60 cm^-1 counted as 60): 322.2 J/(mol K)
Rotational constants (GHz): 7.465, 1.533, 1.272

## N#Cc1nc(C(F)(F)F)cs1, C5HF3N2S

Frequencies (harmonic, cm-1): 36, 105, 111, 174, 199, 326, 365, 388, 420, 492, 522, 538, 596, 598, 708, 722, 750, 806, 877, 934, 1102, 1173, 1214, 1215, 1268, 1385, 1488, 1567, 2289, 3268
Zero-point energy: 36.7 kcal/mol
Entropy at 298.15 K (vibrations below 60 cm^-1 counted as 60): 403.0 J/(mol K)
Rotational constants (GHz): 2.029, 0.591, 0.497

## N#Cc1nc(CO)cs1, C5H4N2OS

Frequencies (harmonic, cm-1): 64, 127, 145, 214, 217, 248, 406, 423, 494, 531, 569, 635, 641, 731, 783, 886, 981, 1048, 1098, 1137, 1183, 1230, 1255, 1340, 1442, 1486, 1518, 1568, 2284, 3022, 3061, 3273, 3868
Zero-point energy: 54.2 kcal/mol
Entropy at 298.15 K (vibrations below 60 cm^-1 counted as 60): 382.6 J/(mol K)
Rotational constants (GHz): 3.596, 0.846, 0.688